Conformers of C[Si](C)(C)[C@@H](Cc1ccccc1)N=O, calculated (gas phase, atoms numbered as in the SMILES, hydrogens last, ±0.4 kJ/mol)

conformer: shape | energy above the lowest (kJ/mol)
1: C1-Si2-C5-C6 -165°; Si2-C5-C6-C7 -65°; C5-C6-C7-C8 117°; Si2-C5-N13-O14 -108° | 0.00
2: C1-Si2-C5-C6 64°; Si2-C5-C6-C7 -167°; C5-C6-C7-C8 -99°; Si2-C5-N13-O14 -105° | 2.33
3: C1-Si2-C5-C6 -164°; Si2-C5-C6-C7 -62°; C5-C6-C7-C8 116°; Si2-C5-N13-O14 97° | 3.61
4: C1-Si2-C5-C6 -175°; Si2-C5-C6-C7 -171°; C5-C6-C7-C8 -87°; Si2-C5-N13-O14 96° | 3.67